Conformers, computed (gas phase, atoms numbered as in the SMILES, hydrogens last, from a machine-learned potential, ±0.1 kcal/mol)

OB(O)[C@@H]1C=CC2=CC=C[C@H]21:

| conformer | shape | ΔE (kcal/mol) |
| --- | --- | --- |
| 1 | H12-O1-B2-O3 180°; O1-B2-O3-H13 1°; O1-B2-C4-C5 30° | 0.00 |
| 2 | H12-O1-B2-O3 -178°; O1-B2-O3-H13 0°; O1-B2-C4-C5 -27° | 0.66 |
| 3 | H12-O1-B2-O3 0°; O1-B2-O3-H13 0°; O1-B2-C4-C5 133° | 2.73 |

OC[C@@H]1C=CC2=CC=C[C@@H]21:

| conformer | shape | ΔE (kcal/mol) |
| --- | --- | --- |
| 1 | H11-O1-C2-C3 -71°; O1-C2-C3-C4 -178° | 0.00 |
| 2 | H11-O1-C2-C3 65°; O1-C2-C3-C4 59° | 0.04 |
| 3 | H11-O1-C2-C3 71°; O1-C2-C3-C4 -62° | 0.85 |
| 4 | H11-O1-C2-C3 69°; O1-C2-C3-C4 -175° | 1.65 |

OC[C@@H]1C=CC2=CC=C[C@H]21:

| conformer | shape | ΔE (kcal/mol) |
| --- | --- | --- |
| 1 | H11-O1-C2-C3 -53°; O1-C2-C3-C4 60° | 0.00 |
| 2 | H11-O1-C2-C3 -179°; O1-C2-C3-C4 178° | 0.47 |
| 3 | H11-O1-C2-C3 63°; O1-C2-C3-C4 176° | 0.60 |
| 4 | H11-O1-C2-C3 177°; O1-C2-C3-C4 -65° | 0.62 |
| 5 | H11-O1-C2-C3 -180°; O1-C2-C3-C4 59° | 0.90 |

S[C@@H]1C=CC2=CC=C[C@H]21:

| conformer | shape | ΔE (kcal/mol) |
| --- | --- | --- |
| 1 | H10-S1-C2-C3 57° | 0.00 |
| 2 | H10-S1-C2-C3 -170° | 0.80 |
| 3 | H10-S1-C2-C3 -70° | 0.81 |